## Tautomeric equilibria (computed, isolated molecules, 298.15 K, from a machine-learned potential, ±0.3 kcal/mol)

{"tautomer_a": "CSC(=O)CCCl", "tautomer_b": "CSC(O)=CCCl", "delta_h_a_to_b_kcal_per_mol": 19.4, "delta_g_a_to_b_kcal_per_mol": 19.0}
{"tautomer_a": "CC(C)(C)CC(=O)c1cccc(F)c1", "tautomer_b": "CC(C)(C)C=C(O)c1cccc(F)c1", "delta_h_a_to_b_kcal_per_mol": 12.0, "delta_g_a_to_b_kcal_per_mol": 11.7}
{"tautomer_a": "O=C(O)NC1CO1", "tautomer_b": "OC(O)=NC1CO1", "delta_h_a_to_b_kcal_per_mol": 14.0, "delta_g_a_to_b_kcal_per_mol": 14.9}
{"tautomer_a": "FC(F)(F)C=CS", "tautomer_b": "FC(F)(F)CC=S", "delta_h_a_to_b_kcal_per_mol": 0.6, "delta_g_a_to_b_kcal_per_mol": 0.7}